Conformers, calculated (gas phase, atoms numbered as in the SMILES, hydrogens last, from a machine-learned potential, ±0.004 eV):

**CCNC(=O)NP(C)C**

conformer: shape | ΔE (eV)
- 1: C1-C2-N3-C4 78°; C2-N3-C4-O5 9°; N3-C4-N6-P7 3°; C4-N6-P7-C8 131° | 0.000
- 2: C1-C2-N3-C4 78°; C2-N3-C4-O5 7°; N3-C4-N6-P7 -1°; C4-N6-P7-C8 137° | 0.000
- 3: C1-C2-N3-C4 163°; C2-N3-C4-O5 -9°; N3-C4-N6-P7 0°; C4-N6-P7-C8 -137° | 0.026
- 4: C1-C2-N3-C4 77°; C2-N3-C4-O5 10°; N3-C4-N6-P7 -178°; C4-N6-P7-C8 50° | 0.043

**N#C[C@@]1(Cl)CCCO[C@@H]2CNC[C@@]21NO**

- 1: C12-C13-N14-O15 172°; C13-N14-O15-H29 -130° | 0.000
- 2: C12-C13-N14-O15 52°; C13-N14-O15-H29 -125° | 0.118
- 3: C12-C13-N14-O15 147°; C13-N14-O15-H29 111° | 0.139
- 4: C12-C13-N14-O15 -66°; C13-N14-O15-H29 131° | 0.155
- 5: C12-C13-N14-O15 50°; C13-N14-O15-H29 128° | 0.160